**Calculated geometry (gas phase, Å, at the energy minimum)**

38
C12H24NP
H -0.350 0.507 3.521
H 0.065 -3.096 3.704
C 0.753 -2.894 1.689
C 0.303 -2.284 3.015
C 1.341 -1.923 0.670
H -0.525 -0.989 0.159
H 1.170 -0.688 -1.677
H 1.503 -2.469 -0.263
C 0.112 1.180 -1.316
C -0.160 0.342 -3.997
H 2.033 0.427 -0.646
C 0.502 0.294 1.570
P -1.179 0.549 -2.480
N -0.862 -1.415 2.908
H -0.793 2.888 -0.332
H 0.706 1.928 -1.852
H 1.328 2.185 0.873
H 2.330 -1.594 1.008
H -2.590 2.497 -2.085
H -0.818 0.162 -4.847
C 0.354 1.757 1.120
H -1.504 1.355 0.124
H -1.506 -1.804 2.234
H -1.258 2.906 -3.187
C -0.553 1.850 -0.100
C 0.505 -0.678 0.374
H 0.445 1.227 -4.201
H -1.541 0.409 2.243
H 0.495 -0.522 -3.898
H 1.483 -3.682 1.888
C -0.599 -0.020 2.595
H -0.046 2.352 1.945
H -2.657 1.979 -3.766
H -0.118 -3.390 1.248
H 1.471 0.192 2.069
C -1.990 2.140 -2.919
H 1.114 -1.715 3.476
C 1.036 0.034 -0.868
SMILES: CP(C)[C@H]1CC[C@H]2CNCCC[C@@H]2C1

38
C12H24NP
H 0.903 2.128 -0.602
H -0.021 -1.231 1.225
H -1.477 0.546 0.464
H 2.336 0.450 0.300
H -2.068 0.328 -1.943
H -2.688 3.966 1.689
H 1.689 0.101 -1.929
C -1.038 0.531 -1.644
H -2.266 2.290 2.092
C 2.026 -1.756 1.684
C 0.938 -0.729 1.366
H -4.343 2.973 -0.277
H -0.246 -1.206 -2.647
C -1.971 3.166 1.508
H 2.997 -1.299 1.480
H -3.841 1.349 0.232
H -0.714 -1.496 -0.986
H -0.623 1.224 -2.384
C 1.909 -3.077 0.924
H 1.244 -3.750 1.469
H 2.901 -3.550 0.902
H 3.022 -1.727 -0.969
C 1.970 -1.890 -1.241
H 1.338 -3.797 -0.882
H -3.812 1.808 -1.484
C -0.240 -0.768 -1.645
H 2.024 -1.988 2.750
H 0.824 -0.066 2.228
H 0.523 1.923 1.101
C 1.291 0.149 0.157
N 1.342 -2.909 -0.406
C 1.207 -0.564 -1.200
C 0.461 1.437 0.124
H -0.997 3.511 1.851
C -3.641 2.162 -0.469
P -1.926 2.803 -0.294
C -0.997 1.204 -0.272
H 1.964 -2.247 -2.273
SMILES: CP(C)[C@H]1CC[C@@H]2CNCCC[C@@H]2C1